Vibrations of CC(=O)O[C@@H]1CC[C@@H](Br)CC1, C8H13BrO2 (computed, isolated molecules, harmonic)

Harmonic vibrations (cm^-1): 43, 55, 72, 87, 123, 179, 221, 307, 322, 350, 399, 439, 496, 509, 600, 623, 642, 722, 781, 832, 879, 889, 908, 970, 984, 1033, 1041, 1056, 1062, 1072, 1099, 1141, 1173, 1200, 1204, 1267, 1285, 1311, 1350, 1364, 1373, 1377, 1399, 1404, 1407, 1419, 1475, 1480, 1482, 1488, 1489, 1497, 1797, 3029, 3037, 3054, 3057, 3065, 3100, 3101, 3102, 3105, 3113, 3120, 3139, 3181
Zero-point energy: 127.8 kcal/mol
Entropy at 298.15 K (vibrations below 60 cm^-1 counted as 60): 452.2 J/(mol K)
Rotational constants (GHz): 2.300, 0.349, 0.340